## Geometry (calculated, gas phase, Å, at the energy minimum)

### CP(C)[C@@H]1C[C@@H](SCS(N)(=O)=O)C[C@H]2SCC[C@@H]12, C11H22NO2PS3

40
CP(C)[C@@H]1C[C@@H](SCS(N)(=O)=O)C[C@H]2SCC[C@@H]12 C11H22NO2PS3
H -4.059 -0.720 -4.157
H -0.512 -2.718 1.909
H 2.466 4.103 1.610
C 0.633 -0.191 1.137
S 2.908 2.841 -0.403
H -2.409 -0.369 -4.039
H -1.006 -2.775 0.191
H 2.258 0.659 -1.143
H -1.434 -0.555 0.662
N -3.155 -1.015 -3.820
C 0.429 1.793 -1.052
C -0.178 -2.902 0.885
C 1.795 1.401 -0.492
H 2.708 -3.318 1.583
P 1.220 -1.811 0.415
H 1.924 -2.224 2.739
H -0.250 -0.211 -1.508
H 0.048 2.664 -0.512
C -3.339 0.026 -1.289
C -0.571 0.647 -0.917
H 2.696 0.427 1.169
H 1.687 1.849 2.889
C 1.592 2.109 1.833
H 0.539 2.094 -2.095
O -4.364 -2.226 -2.060
H -4.314 0.453 -1.515
H 0.159 -3.936 0.809
O -1.885 -2.005 -1.961
H 3.279 -1.663 1.734
C 1.722 0.873 0.945
S -2.116 1.290 -1.639
S -3.174 -1.466 -2.255
C 2.702 3.062 1.402
C -0.712 0.253 0.545
H -3.331 -0.292 -0.247
H -1.098 1.113 1.101
H 0.617 2.579 1.694
C 2.389 -2.290 1.753
H 3.642 2.812 1.890
H 0.492 -0.359 2.211

Rotational constants (GHz): 0.461, 0.181, 0.144

### CP(C)[C@@H]1C[C@H](SCS(N)(=O)=O)C[C@@H]2SCC[C@@H]21, C11H22NO2PS3

40
CP(C)[C@@H]1C[C@H](SCS(N)(=O)=O)C[C@@H]2SCC[C@@H]21 C11H22NO2PS3
O -0.368 -4.725 2.809
H 0.659 2.991 0.415
H -2.216 0.719 -0.830
S -1.047 -3.514 2.486
H -0.745 -0.562 1.524
H 0.727 2.974 -2.031
S -1.943 -1.996 0.049
P 2.664 1.184 -0.796
H 2.092 -0.596 -2.420
H 3.377 0.481 -2.988
H 3.123 -1.153 -0.121
H 0.909 -1.217 -0.256
H 1.275 0.820 1.081
C 0.258 -0.349 -0.380
C -1.000 -0.496 0.466
H -1.751 4.010 -2.217
H -0.582 4.758 -1.120
H -0.655 1.877 -2.092
C -0.895 -3.289 0.719
C 3.615 -0.184 -0.022
H -1.169 -4.231 0.249
O -0.700 -2.273 3.098
C -1.223 2.000 0.595
N -2.628 -3.766 2.790
C 1.011 0.919 0.020
C 2.423 0.442 -2.462
H -0.033 -0.316 -1.432
C -1.130 3.844 -1.340
S -2.206 3.448 0.086
C 0.136 2.176 -0.094
H -2.841 0.597 0.805
C -0.178 2.665 -1.507
H 1.702 1.022 -3.038
H -3.219 -3.006 2.484
H -1.099 2.044 1.678
H -2.947 -4.677 2.496
H 4.593 -0.244 -0.499
C -1.924 0.693 0.223
H 3.771 0.029 1.035
H 0.163 -3.099 0.535

Rotational constants (GHz): 0.399, 0.171, 0.134

### CP(C)[C@@H]1C[C@]1(C)S, C6H13PS

21
CP(C)[C@@H]1C[C@]1(C)S C6H13PS
C -0.880 -0.674 2.397
H 0.391 2.778 -1.805
C 0.185 -0.474 0.056
C 0.230 2.114 -0.955
H -0.868 -2.274 -0.703
C 1.858 0.122 -2.045
H 2.064 0.685 -2.955
H 0.116 -1.009 2.687
H 0.164 -2.597 0.771
H 2.556 0.438 -1.268
H -0.705 2.402 -0.477
H -1.620 -1.302 2.892
H 1.049 2.244 -0.245
H 1.078 -0.273 0.642
C -0.374 -1.876 0.173
H 2.021 -0.934 -2.258
H -1.011 0.349 2.749
S -2.665 -0.313 0.290
P 0.105 0.379 -1.550
H -2.656 0.961 0.705
C -1.040 -0.748 0.900

Rotational constants (GHz): 2.205, 0.932, 0.834

### CP(C)[C@@H]1C[C@@H]1C(=O)[Si](C)(C)C, C9H19OPSi

31
CP(C)[C@@H]1C[C@@H]1C(=O)[Si](C)(C)C C9H19OPSi
H -3.603 0.953 2.728
H 3.081 -1.099 0.058
O -1.621 1.288 -1.162
H -0.693 2.056 3.022
H 1.204 -1.882 -1.446
H 0.505 1.696 1.774
C -1.331 0.299 -0.504
H -0.558 0.089 -3.072
H 3.501 0.579 0.453
C 0.716 -0.918 -1.561
H 2.651 0.323 -3.530
C -1.044 -1.171 2.224
H -1.106 -1.081 3.310
P 1.788 0.525 -1.271
H 3.419 -0.877 -2.471
C -3.400 0.743 1.677
H -4.011 -0.110 1.380
C -0.758 -0.922 -1.154
H -1.100 -1.861 -0.736
C -0.557 1.862 1.957
H 2.004 -0.116 1.069
C -0.376 -0.865 -2.595
H -0.535 -1.740 -3.206
H -3.714 1.605 1.089
H 3.912 0.827 -2.405
Si -1.587 0.415 1.397
C 3.066 0.153 -2.538
H -0.012 -1.417 1.969
C 2.680 -0.096 0.214
H -1.672 -2.012 1.926
H -0.850 2.755 1.404

Rotational constants (GHz): 1.131, 0.443, 0.395